Calculated reaction enthalpies from bond strengths (gas phase, 298.15 K, bond dissociation enthalpies in kcal/mol, ±0.5 kcal/mol)

CCN1CCCC1=O + hydrogen sulfide (S) → methanethiol (CS) + CN1CCCC1=O: ΔH 6.0 kcal/mol
  broken: C-C in CCN1CCCC1=O 82.6, S-H in hydrogen sulfide (S) 90.9
  formed: C-S in methanethiol (CS) 74.4, C-H in CN1CCCC1=O 93.1